# Computed proton affinities (isolated molecules, 298.15 K, machine-learned potential, ±1.9 kJ/mol)

## Nc1cnoc1C(F)F

ion formed: atom | proton affinity (kJ/mol)
Nc1c[nH+]oc1C(F)F: N | 842.2
[NH3+]c1cnoc1C(F)F: N | 821.9

## CP(C)C=CBr

C[PH+](C)C=CBr: P | 935.0

## C#CCSCC(N)=O

C#CCSCC(N)=[OH+]: O | 890.6

## CN(C)C(O)C=CC=O

C[NH+](C)C(O)C=CC=O: N | 938.8

## CC(=O)C=CCC1CC1

CC(=[OH+])C=CCC1CC1: O | 868.3

## CC(=O)OCC=CBr

CC(=[OH+])OCC=CBr: O | 827.9
CC(=O)[OH+]CC=CBr: O | 770.6

## N#CC=CN=[N+]=[N-]

[N-]=[N+]=NC=CC#[NH+]: N | 815.1

## CSCN=C=S

CSC[NH+]=C=S: N | 807.8
C[SH+]CN=C=S: S | 804.1
CSCN=C=[SH+]: S | 790.3